Enthalpies of homolysis of COCCCC[N+](=O)[O-], computed (isolated molecules, 298.15 K, ±0.5 kcal/mol)

| bond | radicals formed | enthalpy of homolysis (kcal/mol) |
| --- | --- | --- |
| C-H | COCC[CH]C[N+](=O)[O-] + hydrogen atom ([H]) | 99.8 |
| C-H | COC[CH]CC[N+](=O)[O-] + hydrogen atom ([H]) | 99.7 |
| C-H | [CH2]OCCCC[N+](=O)[O-] + hydrogen atom ([H]) | 96.4 |
| C-H | CO[CH]CCC[N+](=O)[O-] + hydrogen atom ([H]) | 95.1 |
| C-H | COCCC[CH][N+](=O)[O-] + hydrogen atom ([H]) | 95.1 |
| C-C | [CH2]COC + [CH2]C[N+](=O)[O-] | 92.4 |
| C-C | [CH2]CCOC + [CH2][N+](=O)[O-] | 91.8 |
| C-C | [CH2]OC + [CH2]CC[N+](=O)[O-] | 87.8 |
| C-O | methoxy radical (C[O]) + [CH2]CCC[N+](=O)[O-] | 86.7 |
| C-O | methyl radical ([CH3]) + [O]CCCC[N+](=O)[O-] | 84.4 |
| C-N | [CH2]CCCOC + O=[N+][O-] | 63.0 |